Calculated isomers (gas phase, 298.15 K):

**C10H8ClNO2 (±1 kJ/mol)**

isomer	enthalpy above the lowest of these (kJ/mol)
O=[N+]([O-])c1ccc(/C=C\C=C\Cl)cc1	12.6
O=[N+]([O-])c1ccc(/C=C\C=C/Cl)cc1	10.7
O=[N+]([O-])c1ccc(/C=C/C=C/Cl)cc1	2.5
O=[N+]([O-])c1ccc(/C=C/C=C\Cl)cc1	0.0

**C10H6ClNO2 (±3 kJ/mol)**

isomer	enthalpy above the lowest of these (kJ/mol)
O=[N+]([O-])c1cccc2ccc(Cl)cc12	14.6
O=[N+]([O-])c1ccc2cccc(Cl)c2c1	0.0

**C12H26BNO2S2Si (±1.2 kJ/mol)**

isomer	enthalpy above the lowest of these (kJ/mol)
CS[C@H]1C[C@H](B(O)O)C[C@H]2CCN[C@@]21[Si](C)(C)CS	23.8
CS[C@H]1C[C@H](B(O)O)C[C@@H]2CCN[C@]21[Si](C)(C)CS	21.4
CS[C@H]1C[C@@H](B(O)O)C[C@H]2CCN[C@@]21[Si](C)(C)CS	21.3
CS[C@H]1C[C@@H](B(O)O)C[C@H]2CCN[C@]21[Si](C)(C)CS	0.0